Vibrations of NCc1c(CNc2cncnn2)ccc2ncncc12, C13H13N7 (calculated, isolated molecules, harmonic)

Vibrational wavenumbers, cm⁻¹: 22, 42, 52, 97, 113, 119, 153, 164, 182, 211, 252, 302, 308, 357, 373, 398, 426, 438, 468, 490, 536, 540, 547, 567, 611, 629, 658, 707, 721, 734, 772, 781, 815, 862, 864, 886, 905, 909, 923, 941, 968, 989, 999, 1005, 1026, 1043, 1047, 1086, 1103, 1117, 1125, 1183, 1187, 1188, 1215, 1231, 1244, 1271, 1285, 1297, 1340, 1349, 1378, 1403, 1407, 1422, 1426, 1448, 1462, 1472, 1520, 1529, 1537, 1547, 1602, 1614, 1620, 1635, 1654, 1660, 2998, 3037, 3093, 3105, 3154, 3160, 3185, 3193, 3215, 3218, 3447, 3488, 3575
Zero-point energy: 163.5 kcal/mol
Entropy at 298.15 K (vibrations below 60 cm^-1 counted as 60): 533.0 J/(mol K)
Rotational constants (GHz): 1.050, 0.156, 0.142